**Computed conformers (isolated molecules, atoms numbered as in the SMILES, hydrogens last, ±0.4 kJ/mol)**

**C#CCS(=O)(=O)NCC(C)=O**

| conformer | shape | energy above the lowest (kJ/mol) |
| --- | --- | --- |
| 1 | C2-C3-S4-O5 -44°; C3-S4-N7-C8 -66°; S4-N7-C8-C9 99°; N7-C8-C9-C10 -175° | 0.0 |
| 2 | C2-C3-S4-O5 -170°; C3-S4-N7-C8 100°; S4-N7-C8-C9 138°; N7-C8-C9-C10 179° | 1.1 |
| 3 | C2-C3-S4-O5 64°; C3-S4-N7-C8 -68°; S4-N7-C8-C9 163°; N7-C8-C9-C10 169° | 4.1 |
| 4 | C2-C3-S4-O5 -172°; C3-S4-N7-C8 -90°; S4-N7-C8-C9 83°; N7-C8-C9-C10 -178° | 5.6 |

**C#CCS(=O)(=O)NCC(F)(F)F**

| conformer | shape | energy above the lowest (kJ/mol) |
| --- | --- | --- |
| 1 | C2-C3-S4-O5 -167°; C3-S4-N7-C8 -88°; S4-N7-C8-C9 102°; N7-C8-C9-F10 56° | 0.0 |
| 2 | C2-C3-S4-O5 -172°; C3-S4-N7-C8 101°; S4-N7-C8-C9 -152°; N7-C8-C9-F10 -177° | 3.5 |
| 3 | C2-C3-S4-O5 -169°; C3-S4-N7-C8 99°; S4-N7-C8-C9 107°; N7-C8-C9-F10 -63° | 4.5 |
| 4 | C2-C3-S4-O5 172°; C3-S4-N7-C8 111°; S4-N7-C8-C9 98°; N7-C8-C9-F10 59° | 7.8 |

18
C#CCS(=O)(=O)NCC(F)(F)F conformer 1, 0.0 kJ/mol
C 2.166 -1.986 0.723
C 1.016 -1.727 0.970
C -0.370 -1.381 1.228
S -1.268 -1.067 -0.290
O -2.497 -0.454 0.094
O -1.214 -2.263 -1.058
N -0.424 0.045 -1.118
C -0.584 1.465 -0.952
C 0.510 2.091 -0.114
F 1.720 1.837 -0.625
F 0.357 3.414 -0.065
F 0.505 1.632 1.142
H 3.180 -2.228 0.521
H -0.455 -0.488 1.843
H -0.911 -2.198 1.704
H 0.383 -0.308 -1.606
H -1.541 1.658 -0.475
H -0.572 1.959 -1.922

18
C#CCS(=O)(=O)NCC(F)(F)F conformer 2, 3.5 kJ/mol
C 1.184 0.578 2.394
C 1.505 -0.167 1.505
C 1.871 -1.062 0.422
S 1.252 -0.507 -1.159
O 1.512 -1.557 -2.086
O 1.722 0.823 -1.362
N -0.369 -0.472 -0.946
C -1.047 0.784 -0.701
C -2.293 0.536 0.115
F -2.957 1.680 0.296
F -3.115 -0.316 -0.515
F -2.029 0.022 1.313
H 0.904 1.231 3.183
H 1.476 -2.065 0.573
H 2.952 -1.118 0.292
H -0.828 -1.121 -1.569
H -1.347 1.292 -1.618
H -0.392 1.441 -0.137

18
C#CCS(=O)(=O)NCC(F)(F)F conformer 3, 4.5 kJ/mol
C -2.199 -1.311 1.620
C -1.579 -0.294 1.795
C -0.813 0.925 1.979
S -0.011 1.449 0.467
O 0.896 2.482 0.839
O -1.032 1.635 -0.509
N 0.886 0.164 0.038
C 0.463 -0.792 -0.955
C 1.241 -0.638 -2.243
F 1.040 0.539 -2.824
F 2.559 -0.754 -2.015
F 0.894 -1.595 -3.106
H -2.761 -2.201 1.478
H -0.026 0.801 2.721
H -1.448 1.762 2.270
H 1.872 0.275 0.217
H 0.607 -1.812 -0.601
H -0.590 -0.635 -1.172

18
C#CCS(=O)(=O)NCC(F)(F)F conformer 4, 7.8 kJ/mol
C -2.009 -1.850 2.374
C -2.077 -0.935 1.595
C -2.135 0.167 0.652
S -0.563 1.003 0.479
O -0.727 1.922 -0.599
O -0.149 1.408 1.778
N 0.445 -0.178 -0.024
C 1.005 -0.200 -1.353
C 2.410 0.363 -1.387
F 3.218 -0.334 -0.574
F 2.458 1.633 -1.005
F 2.909 0.278 -2.622
H -1.960 -2.651 3.070
H -2.827 0.943 0.980
H -2.423 -0.165 -0.344
H 0.988 -0.585 0.722
H 0.385 0.401 -2.012
H 1.053 -1.220 -1.731

**C#CCS(=O)(=O)NCCC**

| conformer | shape | energy above the lowest (kJ/mol) |
| --- | --- | --- |
| 1 | C2-C3-S4-O5 167°; C3-S4-N7-C8 62°; S4-N7-C8-C9 161°; N7-C8-C9-C10 -64° | 0.0 |
| 2 | C2-C3-S4-O5 167°; C3-S4-N7-C8 62°; S4-N7-C8-C9 164°; N7-C8-C9-C10 63° | 0.4 |
| 3 | C2-C3-S4-O5 58°; C3-S4-N7-C8 102°; S4-N7-C8-C9 -166°; N7-C8-C9-C10 180° | 3.3 |
| 4 | C2-C3-S4-O5 55°; C3-S4-N7-C8 -101°; S4-N7-C8-C9 77°; N7-C8-C9-C10 60° | 4.2 |
| 5 | C2-C3-S4-O5 -174°; C3-S4-N7-C8 -103°; S4-N7-C8-C9 77°; N7-C8-C9-C10 176° | 5.9 |

**C#CCS(=O)(=O)NCCN**

| conformer | shape | energy above the lowest (kJ/mol) |
| --- | --- | --- |
| 1 | C2-C3-S4-O5 -165°; C3-S4-N7-C8 -64°; S4-N7-C8-C9 -177°; N7-C8-C9-N10 -58°; C8-C9-N10-H19 -76° | 0.0 |
| 2 | C2-C3-S4-O5 -58°; C3-S4-N7-C8 66°; S4-N7-C8-C9 -107°; N7-C8-C9-N10 -55°; C8-C9-N10-H19 -77° | 2.6 |
| 3 | C2-C3-S4-O5 52°; C3-S4-N7-C8 -97°; S4-N7-C8-C9 -176°; N7-C8-C9-N10 56°; C8-C9-N10-H19 74° | 5.8 |
| 4 | C2-C3-S4-O5 167°; C3-S4-N7-C8 63°; S4-N7-C8-C9 152°; N7-C8-C9-N10 -62°; C8-C9-N10-H19 -64° | 6.1 |
| 5 | C2-C3-S4-O5 71°; C3-S4-N7-C8 101°; S4-N7-C8-C9 88°; N7-C8-C9-N10 56°; C8-C9-N10-H19 82° | 7.6 |

**C#CCS(=O)(=O)NCCO**

| conformer | shape | energy above the lowest (kJ/mol) |
| --- | --- | --- |
| 1 | C2-C3-S4-O5 171°; C3-S4-N7-C8 -103°; S4-N7-C8-C9 -86°; N7-C8-C9-O10 -59°; C8-C9-O10-H19 164° | 0.0 |
| 2 | C2-C3-S4-O5 -167°; C3-S4-N7-C8 -65°; S4-N7-C8-C9 -168°; N7-C8-C9-O10 -61°; C8-C9-O10-H19 170° | 0.4 |
| 3 | C2-C3-S4-O5 -59°; C3-S4-N7-C8 -104°; S4-N7-C8-C9 169°; N7-C8-C9-O10 60°; C8-C9-O10-H19 -174° | 3.4 |
| 4 | C2-C3-S4-O5 -59°; C3-S4-N7-C8 -97°; S4-N7-C8-C9 -86°; N7-C8-C9-O10 80°; C8-C9-O10-H19 -35°; hydrogen bond O10-H···O5 1.97 Å | 3.8 |
| 5 | C2-C3-S4-O5 -167°; C3-S4-N7-C8 -65°; S4-N7-C8-C9 -138°; N7-C8-C9-O10 -57°; C8-C9-O10-H19 82° | 4.1 |

19
C#CCS(=O)(=O)NCCO conformer 1, 0.0 kJ/mol
C -2.355 1.850 -1.297
C -2.342 0.698 -0.949
C -2.309 -0.689 -0.520
S -0.642 -1.296 -0.293
O -0.769 -2.579 0.321
O 0.041 -1.127 -1.537
N -0.025 -0.285 0.821
C 0.892 0.780 0.414
C 2.322 0.297 0.347
O 2.648 -0.180 1.647
H -2.375 2.864 -1.610
H -2.816 -0.829 0.432
H -2.751 -1.351 -1.265
H 0.283 -0.800 1.635
H 0.574 1.163 -0.551
H 0.808 1.579 1.150
H 2.405 -0.497 -0.397
H 2.975 1.126 0.061
H 3.435 -0.722 1.591

19
C#CCS(=O)(=O)NCCO conformer 2, 0.4 kJ/mol
C -1.959 -1.708 1.752
C -0.769 -1.531 1.774
C 0.660 -1.272 1.752
S 1.025 0.463 1.448
O 2.420 0.507 1.153
O 0.453 1.215 2.512
N 0.223 0.867 0.100
C 0.583 0.241 -1.168
C -0.085 1.001 -2.286
O -1.486 0.899 -2.068
H -3.008 -1.870 1.749
H 1.161 -1.843 0.972
H 1.132 -1.497 2.707
H -0.774 0.945 0.253
H 1.664 0.288 -1.275
H 0.263 -0.805 -1.210
H 0.197 0.559 -3.244
H 0.239 2.044 -2.260
H -1.938 1.497 -2.663

19
C#CCS(=O)(=O)NCCO conformer 3, 3.4 kJ/mol
C 0.956 2.712 -0.750
C -0.149 2.351 -0.437
C -1.477 1.907 -0.051
S -1.777 0.190 -0.456
O -1.602 0.050 -1.864
O -3.004 -0.152 0.190
N -0.582 -0.591 0.321
C 0.563 -1.105 -0.429
C 1.626 -1.520 0.556
O 1.051 -2.529 1.377
H 1.925 3.042 -1.033
H -1.635 2.000 1.021
H -2.254 2.461 -0.578
H -0.947 -1.231 1.013
H 0.940 -0.315 -1.073
H 0.281 -1.955 -1.050
H 1.928 -0.658 1.155
H 2.493 -1.903 0.013
H 1.667 -2.751 2.076

19
C#CCS(=O)(=O)NCCO conformer 4, 3.8 kJ/mol
C -0.124 -1.863 -2.478
C 0.784 -1.252 -1.977
C 1.874 -0.518 -1.359
S 1.311 0.664 -0.142
O 0.431 1.567 -0.821
O 2.481 1.124 0.531
N 0.460 -0.207 0.921
C -0.999 -0.334 0.891
C -1.736 0.776 1.622
O -1.857 1.968 0.885
H -0.922 -2.399 -2.931
H 2.564 -1.181 -0.841
H 2.426 0.072 -2.090
H 0.914 -0.237 1.821
H -1.239 -1.296 1.344
H -1.314 -0.367 -0.149
H -2.750 0.435 1.833
H -1.243 0.956 2.586
H -1.061 2.093 0.355

**C#CCS(=O)(=O)NCO**

| conformer | shape | energy above the lowest (kJ/mol) |
| --- | --- | --- |
| 1 | C2-C3-S4-O5 -173°; C3-S4-N7-C8 104°; S4-N7-C8-O9 71°; N7-C8-O9-H16 -69°; hydrogen bond O9-H···O6 2.26 Å | 0.0 |
| 2 | C2-C3-S4-O5 -176°; C3-S4-N7-C8 -101°; S4-N7-C8-O9 -71°; N7-C8-O9-H16 67°; hydrogen bond O9-H···O5 2.25 Å | 3.2 |
| 3 | C2-C3-S4-O5 -70°; C3-S4-N7-C8 -100°; S4-N7-C8-O9 -71°; N7-C8-O9-H16 67°; hydrogen bond O9-H···O6 2.20 Å | 6.7 |
| 4 | C2-C3-S4-O5 172°; C3-S4-N7-C8 75°; S4-N7-C8-O9 -74°; N7-C8-O9-H16 177° | 10.0 |

16
C#CCS(=O)(=O)NCO conformer 1, 0.0 kJ/mol
C -1.336 -1.083 -2.200
C -1.578 -0.507 -1.171
C -1.857 0.187 0.074
S -0.400 0.917 0.805
O -0.797 1.401 2.086
O 0.185 1.780 -0.176
N 0.596 -0.356 1.044
C 1.719 -0.527 0.128
O 2.735 0.419 0.293
H -1.132 -1.585 -3.113
H -2.540 1.023 -0.076
H -2.272 -0.481 0.826
H 0.826 -0.435 2.025
H 1.315 -0.519 -0.882
H 2.156 -1.499 0.339
H 2.381 1.264 -0.003

16
C#CCS(=O)(=O)NCO conformer 2, 3.2 kJ/mol
C 2.407 2.044 1.011
C 1.351 1.877 0.459
C 0.078 1.667 -0.205
S -0.857 0.317 0.501
O -2.015 0.189 -0.335
O -0.967 0.525 1.904
N 0.097 -0.984 0.261
C -0.218 -1.872 -0.848
O -1.369 -2.642 -0.657
H 3.335 2.196 1.503
H -0.578 2.533 -0.111
H 0.202 1.437 -1.262
H 0.328 -1.430 1.137
H 0.612 -2.564 -0.952
H -0.290 -1.259 -1.746
H -2.116 -2.035 -0.659

16
C#CCS(=O)(=O)NCO conformer 3, 6.7 kJ/mol
C -0.254 3.433 1.365
C -0.409 2.245 1.257
C -0.595 0.812 1.108
S -0.351 0.310 -0.592
O -1.430 0.811 -1.373
O 1.013 0.593 -0.925
N -0.539 -1.315 -0.477
C 0.670 -2.129 -0.443
O 1.361 -2.183 -1.655
H -0.117 4.482 1.456
H -1.604 0.502 1.375
H 0.124 0.251 1.703
H -1.242 -1.626 -1.135
H 0.369 -3.144 -0.205
H 1.298 -1.743 0.362
H 1.705 -1.298 -1.821

16
C#CCS(=O)(=O)NCO conformer 4, 10.0 kJ/mol
C -2.796 -0.904 -0.386
C -1.694 -1.152 0.030
C -0.350 -1.423 0.510
S 0.896 -0.893 -0.663
O 2.153 -1.035 -0.005
O 0.614 -1.525 -1.905
N 0.659 0.709 -0.890
C 1.061 1.640 0.120
O 0.164 1.574 1.221
H -3.774 -0.701 -0.745
H -0.144 -0.895 1.438
H -0.174 -2.491 0.641
H -0.210 0.907 -1.365
H 1.046 2.634 -0.328
H 2.074 1.383 0.424
H 0.475 2.172 1.904